# Tautomeric equilibria, computed (isolated molecules, 298.15 K, ±2 kJ/mol)

{"tautomer_a": "CC(=O)OC1CC(C(C)=O)C(=O)O1", "tautomer_b": "CC(=O)OC1CC(C(C)=O)=C(O)O1", "delta_h_a_to_b_kj_per_mol": 36.3, "delta_g_a_to_b_kj_per_mol": 34.6, "b_at_equilibrium": "<1"}
{"tautomer_a": "CC(=O)OC1CC(C(C)=O)C(=O)O1", "tautomer_b": "C=C(O)OC1CC(=C(C)O)C(=O)O1", "delta_h_a_to_b_kj_per_mol": 106.1, "delta_g_a_to_b_kj_per_mol": 108.5, "b_at_equilibrium": "<1"}
{"tautomer_a": "CC(=O)OC1CC(C(C)=O)C(=O)O1", "tautomer_b": "C=C(O)C1CC(OC(C)=O)OC1=O", "delta_h_a_to_b_kj_per_mol": 47.3, "delta_g_a_to_b_kj_per_mol": 48.5, "b_at_equilibrium": "<1"}
{"tautomer_a": "CC(=O)OC1CC(C(C)=O)C(=O)O1", "tautomer_b": "C=C(O)OC1CC(C(=C)O)C(=O)O1", "delta_h_a_to_b_kj_per_mol": 151.1, "delta_g_a_to_b_kj_per_mol": 155.3, "b_at_equilibrium": "<1"}
{"tautomer_a": "Cc1ccc(-c2cc[nH]n2)cc1", "tautomer_b": "Cc1ccc(-c2ccn[nH]2)cc1", "delta_h_a_to_b_kj_per_mol": 2.2, "delta_g_a_to_b_kj_per_mol": 1.7, "b_at_equilibrium": 34}
{"tautomer_a": "CC(O)=CCC(=O)O", "tautomer_b": "CC(=O)CCC(=O)O", "delta_h_a_to_b_kj_per_mol": -40.5, "delta_g_a_to_b_kj_per_mol": -44.3, "b_at_equilibrium": ">99"}
{"tautomer_a": "CC(O)=CCC(=O)O", "tautomer_b": "C=C(O)CC=C(O)O", "delta_h_a_to_b_kj_per_mol": 111.3, "delta_g_a_to_b_kj_per_mol": 111.4, "b_at_equilibrium": "<1"}
{"tautomer_a": "CC(O)=CCC(=O)O", "tautomer_b": "CC(O)=CC=C(O)O", "delta_h_a_to_b_kj_per_mol": 90.2, "delta_g_a_to_b_kj_per_mol": 88.3, "b_at_equilibrium": "<1"}
{"tautomer_a": "CC(O)=CCC(=O)O", "tautomer_b": "CC(=O)CC=C(O)O", "delta_h_a_to_b_kj_per_mol": 53.0, "delta_g_a_to_b_kj_per_mol": 52.2, "b_at_equilibrium": "<1"}
{"tautomer_a": "COc1cccc(NCC(C)=O)c1", "tautomer_b": "COc1cccc(NC=C(C)O)c1", "delta_h_a_to_b_kj_per_mol": 30.3, "delta_g_a_to_b_kj_per_mol": 33.6, "b_at_equilibrium": "<1"}
{"tautomer_a": "COc1cccc(NCC(C)=O)c1", "tautomer_b": "C=C(O)CNc1cccc(OC)c1", "delta_h_a_to_b_kj_per_mol": 51.2, "delta_g_a_to_b_kj_per_mol": 56.4, "b_at_equilibrium": "<1"}
{"tautomer_a": "COc1cccc(NCC(C)=O)c1", "tautomer_b": "COc1cccc(N=CC(C)O)c1", "delta_h_a_to_b_kj_per_mol": 34.0, "delta_g_a_to_b_kj_per_mol": 37.1, "b_at_equilibrium": "<1"}
{"tautomer_a": "C=Cc1cc(C#N)cc(O)n1", "tautomer_b": "C=Cc1cc(C#N)cc(=O)[nH]1", "delta_h_a_to_b_kj_per_mol": 5.3, "delta_g_a_to_b_kj_per_mol": 3.8, "b_at_equilibrium": 18}
{"tautomer_a": "CC(=O)C=CC(C=O)Oc1ccccc1", "tautomer_b": "CC(=O)CC=C(C=O)Oc1ccccc1", "delta_h_a_to_b_kj_per_mol": -18.1, "delta_g_a_to_b_kj_per_mol": -18.1, "b_at_equilibrium": ">99"}
{"tautomer_a": "CC(=O)C=CC(C=O)Oc1ccccc1", "tautomer_b": "CC(=O)C=CC(=CO)Oc1ccccc1", "delta_h_a_to_b_kj_per_mol": -11.0, "delta_g_a_to_b_kj_per_mol": -8.8, "b_at_equilibrium": 97}
{"tautomer_a": "CC(=O)C=CC(C=O)Oc1ccccc1", "tautomer_b": "CC(O)=CC=C(C=O)Oc1ccccc1", "delta_h_a_to_b_kj_per_mol": 0.6, "delta_g_a_to_b_kj_per_mol": 2.8, "b_at_equilibrium": 24}
{"tautomer_a": "CC(=O)C=CC(C=O)Oc1ccccc1", "tautomer_b": "C=C(O)C=CC(C=O)Oc1ccccc1", "delta_h_a_to_b_kj_per_mol": 38.3, "delta_g_a_to_b_kj_per_mol": 40.5, "b_at_equilibrium": "<1"}